A distorted molecule: calculated positions (Å) and forces (eV/Å, ±0.009); atoms in the order of the SMILES, hydrogens last

# COC(=O)C(=S)CCF

Energy above the relaxed shape: 2.030 eV

16
positions, forces
C -1.316 1.846 -1.516 0.001 0.489 -9.452
O -0.218 1.006 -1.580 0.177 -0.254 2.184
C -0.010 0.752 -0.295 1.610 -1.246 0.818
O -0.695 1.175 0.608 0.131 -0.079 -0.073
C 1.192 -0.124 -0.036 0.004 -0.038 0.161
S 2.441 -0.184 -1.060 -0.053 0.022 -0.009
C 1.142 -0.856 1.273 0.028 -0.014 0.010
C -0.001 -1.849 1.339 0.010 -0.029 0.005
F 0.154 -2.802 0.343 -0.004 0.013 0.004
H -1.381 1.960 -2.918 -0.260 0.052 3.411
H -1.161 2.842 -1.380 0.601 2.367 1.560
H -2.245 1.442 -1.441 -2.240 -1.283 1.383
H 2.088 -1.369 1.426 0.006 -0.004 0.013
H 0.990 -0.128 2.074 0.002 -0.014 -0.009
H 0.002 -2.367 2.296 0.001 0.009 0.001
H -0.964 -1.365 1.191 -0.015 0.008 -0.006